# Isomers of C8H10O6, calculated (gas phase, 298.15 K, from a machine-learned potential, ±0.2 kcal/mol)

isomer,ΔH relative to the lowest isomer listed (kcal/mol)
COC(=O)[C@H]1COC(=O)[C@@H]1OC(C)=O,0.0
COC(=O)[C@H]1COC(=O)[C@H]1OC(C)=O,0.8